# Computed bond lengths and angles of COC(=O)[C@H]1C[C@H]2NCC[C@@H]2O1 (gas phase, atoms numbered as in the SMILES, hydrogens last)

| bond | length (Å) |
| --- | --- |
| C1-O2 | 1.432 |
| O2-C3 | 1.344 |
| C3=O4 | 1.201 |
| C3-C5 | 1.514 |
| C5-C6 | 1.572 |
| C6-C7 | 1.516 |
| C7-N8 | 1.449 |
| N8-C9 | 1.500 |
| C9-C10 | 1.559 |
| C10-C11 | 1.507 |
| C11-O12 | 1.413 |
| O12-C5 | 1.427 |
| C11-C7 | 1.504 |

| angle | value (degrees) |
| --- | --- |
| C1-O2-C3 | 114.4 |
| O2-C3-O4 | 124.2 |
| O2-C3-C5 | 109.8 |
| O4-C3-C5 | 125.9 |
| C3-C5-C6 | 109.3 |
| C3-C5-O12 | 110.7 |
| C6-C5-O12 | 108.2 |
| C5-C6-C7 | 99.5 |
| C6-C7-N8 | 124.8 |
| C6-C7-C11 | 100.2 |
| N8-C7-C11 | 101.0 |
| C7-N8-C9 | 104.2 |
| N8-C9-C10 | 106.8 |
| C9-C10-C11 | 99.4 |